**Geometry and vibrations, calculated (gas phase, Å, at the energy minimum)**

**O=C(O[C@]12CCC[C@H]1[C@@H]1COCN[C@H]1N2)[C@@H]1Cc2cnccc2O1, C17H21N3O4**

45
O=C(O[C@]12CCC[C@H]1[C@@H]1COCN[C@H]1N2)[C@@H]1Cc2cnccc2O1 C17H21N3O4
O -1.908 -0.942 -2.518
C -1.798 0.019 -1.794
O -1.561 -0.004 -0.492
C -1.160 -1.300 0.122
C -2.381 -2.197 0.300
C -2.864 -1.875 1.717
C -1.561 -1.701 2.501
C -0.676 -0.895 1.548
C 0.820 -1.181 1.503
C 1.844 -0.316 2.207
O 3.139 -0.788 1.843
C 3.361 -0.771 0.435
N 2.427 -1.569 -0.337
C 1.107 -1.100 0.011
N -0.012 -1.856 -0.525
C -1.810 1.437 -2.359
C -0.501 1.648 -3.146
C 0.360 2.213 -2.048
C 1.722 2.355 -1.872
N 2.250 2.906 -0.768
C 1.404 3.340 0.170
C 0.013 3.247 0.102
C -0.488 2.654 -1.039
O -1.797 2.417 -1.309
H -3.127 -2.041 -0.475
H -2.040 -3.230 0.245
H -3.513 -2.647 2.126
H -3.422 -0.936 1.714
H -1.109 -2.680 2.682
H -1.699 -1.212 3.464
H -0.869 0.174 1.666
H 0.995 -2.219 1.800
H 1.728 0.735 1.911
H 1.790 -0.382 3.292
H 3.299 0.260 0.073
H 4.368 -1.152 0.297
H 2.512 -2.544 -0.067
H 1.074 -0.043 -0.296
H -0.088 -1.886 -1.532
H -2.710 1.578 -2.949
H -0.140 0.719 -3.579
H -0.644 2.375 -3.947
H 2.425 2.011 -2.621
H 1.863 3.782 1.045
H -0.622 3.597 0.901

Harmonic vibrations (cm^-1): 17, 39, 44, 63, 93, 105, 123, 135, 191, 204, 228, 241, 263, 290, 297, 340, 354, 378, 390, 406, 428, 454, 466, 485, 498, 533, 555, 565, 579, 601, 624, 644, 672, 706, 711, 755, 786, 808, 817, 836, 840, 853, 859, 872, 873, 905, 909, 920, 926, 935, 939, 978, 986, 991, 997, 1019, 1023, 1042, 1046, 1069, 1087, 1100, 1109, 1141, 1150, 1158, 1163, 1166, 1180, 1189, 1195, 1211, 1226, 1246, 1249, 1252, 1260, 1263, 1269, 1298, 1305, 1312, 1326, 1330, 1341, 1345, 1349, 1350, 1357, 1359, 1371, 1380, 1392, 1418, 1429, 1438, 1457, 1488, 1491, 1495, 1497, 1508, 1511, 1514, 1518, 1630, 1658, 1769, 2950, 2986, 3027, 3033, 3038, 3047, 3060, 3061, 3074, 3106, 3107, 3112, 3131, 3140, 3146, 3146, 3172, 3174, 3221, 3489, 3566
Zero-point energy: 10.275 eV
Entropy at 298.15 K (vibrations below 60 cm^-1 counted as 60): 581.1 J/(mol K)
Rotational constants (GHz): 0.309, 0.270, 0.189

**O=C(O[C@]12CCC[C@@H]1[C@H]1COCN[C@@H]1N2)[C@H]1Cc2cnccc2O1, C17H21N3O4**

45
O=C(O[C@]12CCC[C@@H]1[C@H]1COCN[C@@H]1N2)[C@H]1Cc2cnccc2O1 C17H21N3O4
O 0.965 -1.842 1.152
C 1.125 -0.654 1.078
O 1.223 0.059 -0.050
C 0.909 -0.677 -1.298
C 2.133 -1.516 -1.618
C 3.166 -0.426 -2.045
C 2.374 0.890 -2.337
C 0.950 0.370 -2.410
C -0.401 1.024 -2.214
C -1.085 1.911 -3.231
O -2.419 2.140 -2.784
C -3.163 0.935 -2.628
N -2.599 -0.020 -1.699
C -1.235 -0.263 -2.112
N -0.450 -1.107 -1.226
C 1.180 0.288 2.268
C -0.208 0.943 2.476
C -0.738 0.109 3.609
C -1.976 0.007 4.211
N -2.203 -0.800 5.257
C -1.173 -1.518 5.715
C 0.117 -1.495 5.187
C 0.305 -0.655 4.109
O 1.475 -0.462 3.452
H 2.471 -2.117 -0.781
H 1.898 -2.181 -2.449
H 3.716 -0.752 -2.925
H 3.895 -0.264 -1.254
H 2.700 1.366 -3.259
H 2.493 1.602 -1.523
H 0.879 -0.220 -3.334
H -0.431 1.531 -1.246
H -1.095 1.434 -4.220
H -0.621 2.890 -3.323
H -3.248 0.441 -3.601
H -4.146 1.242 -2.287
H -2.601 0.362 -0.760
H -1.308 -0.686 -3.126
H -0.627 -2.098 -1.235
H 1.975 1.014 2.121
H -0.110 1.990 2.759
H -0.810 0.887 1.571
H -2.823 0.582 3.857
H -1.390 -2.160 6.558
H 0.910 -2.105 5.591

Harmonic vibrations (cm^-1): 14, 23, 33, 77, 84, 104, 125, 153, 166, 200, 217, 229, 244, 258, 295, 322, 340, 364, 376, 402, 409, 426, 457, 463, 496, 535, 560, 563, 571, 586, 625, 667, 688, 694, 727, 741, 750, 777, 789, 804, 828, 833, 841, 865, 878, 891, 901, 915, 920, 937, 971, 984, 985, 999, 1011, 1016, 1028, 1045, 1051, 1063, 1079, 1099, 1119, 1141, 1151, 1165, 1171, 1179, 1180, 1196, 1204, 1209, 1218, 1229, 1244, 1250, 1258, 1269, 1274, 1281, 1292, 1302, 1315, 1325, 1330, 1337, 1339, 1348, 1358, 1378, 1383, 1396, 1403, 1419, 1446, 1452, 1459, 1485, 1492, 1496, 1504, 1506, 1512, 1520, 1522, 1633, 1660, 1808, 2941, 2983, 2986, 3015, 3054, 3061, 3067, 3073, 3081, 3108, 3112, 3113, 3125, 3132, 3146, 3153, 3168, 3176, 3224, 3501, 3625
Zero-point energy: 10.260 eV
Entropy at 298.15 K (vibrations below 60 cm^-1 counted as 60): 588.2 J/(mol K)
Rotational constants (GHz): 0.404, 0.155, 0.125

**CO[C@]12CCCO[C@H]1CC[C@H]2/C=C\C1CC1, C14H22O2**

38
CO[C@]12CCCO[C@H]1CC[C@H]2/C=C\C1CC1 C14H22O2
C -0.399 1.583 -1.587
O 0.878 1.304 -1.050
C 0.888 0.657 0.222
C 0.257 1.528 1.303
C 1.136 2.749 1.532
C 2.518 2.283 2.022
O 2.684 0.881 1.877
C 2.397 0.460 0.555
C 2.648 -1.036 0.484
C 1.314 -1.639 0.907
C 0.296 -0.783 0.141
C -1.103 -0.962 0.640
C -2.158 -1.394 -0.060
C -2.196 -1.751 -1.489
C -3.181 -2.802 -1.941
C -3.421 -1.366 -2.287
H -1.046 0.704 -1.592
H -0.235 1.909 -2.611
H -0.904 2.385 -1.043
H 0.187 0.947 2.223
H -0.758 1.808 1.025
H 1.230 3.297 0.594
H 0.687 3.422 2.261
H 2.644 2.476 3.085
H 3.318 2.799 1.481
H 2.997 1.039 -0.155
H 3.490 -1.320 1.112
H 2.871 -1.317 -0.546
H 1.211 -2.698 0.674
H 1.170 -1.514 1.983
H 0.358 -1.065 -0.912
H -1.260 -0.750 1.692
H -3.107 -1.491 0.459
H -1.259 -1.725 -2.026
H -2.872 -3.470 -2.729
H -3.802 -3.249 -1.179
H -4.204 -0.843 -1.756
H -3.276 -1.055 -3.310

Harmonic vibrations (cm^-1): 28, 31, 55, 86, 101, 149, 154, 178, 192, 235, 245, 280, 295, 308, 351, 390, 443, 454, 473, 480, 557, 565, 614, 660, 671, 759, 775, 787, 829, 831, 863, 869, 875, 917, 919, 928, 955, 965, 975, 996, 1002, 1043, 1050, 1060, 1074, 1076, 1094, 1103, 1120, 1131, 1140, 1156, 1175, 1182, 1187, 1205, 1215, 1218, 1230, 1239, 1257, 1268, 1289, 1300, 1307, 1314, 1343, 1346, 1350, 1360, 1372, 1380, 1397, 1407, 1466, 1474, 1474, 1483, 1488, 1500, 1501, 1508, 1512, 1518, 1522, 1707, 3004, 3018, 3020, 3042, 3054, 3057, 3057, 3059, 3087, 3093, 3104, 3107, 3114, 3122, 3126, 3132, 3144, 3149, 3154, 3185, 3231, 3245
Zero-point energy: 9.242 eV
Entropy at 298.15 K (vibrations below 60 cm^-1 counted as 60): 520.1 J/(mol K)
Rotational constants (GHz): 1.066, 0.314, 0.284

**CC(=O)OB(O[Si](C)(C)CC(=O)O)[C@H]1CC[C@H]2CCC[C@H]21, C14H25BO5Si**

46
CC(=O)OB(O[Si](C)(C)CC(=O)O)[C@H]1CC[C@H]2CCC[C@H]21 C14H25BO5Si
C -3.437 1.071 -1.783
C -2.934 0.236 -0.645
O -3.564 -0.060 0.331
O -1.660 -0.180 -0.876
B -0.741 -0.586 0.103
O 0.365 -1.186 -0.391
Si 0.845 -1.529 -1.940
C -0.339 -2.690 -2.762
C 1.075 0.042 -2.897
C 2.503 -2.387 -1.686
C 3.164 -2.693 -2.983
O 2.931 -3.643 -3.687
O 4.053 -1.737 -3.343
C -0.898 -0.302 1.636
C 0.305 -0.700 2.499
C 0.024 0.002 3.825
C -0.500 1.382 3.410
C 0.592 2.450 3.247
C 0.145 3.266 2.038
C -0.342 2.180 1.083
C -1.110 1.193 1.983
H -3.353 0.507 -2.710
H -2.812 1.957 -1.883
H -4.467 1.355 -1.606
H 0.070 -3.038 -3.711
H -1.296 -2.204 -2.951
H -0.517 -3.567 -2.139
H 0.125 0.568 -2.995
H 1.457 -0.165 -3.898
H 1.785 0.704 -2.401
H 2.310 -3.323 -1.164
H 3.134 -1.746 -1.072
H 4.395 -2.008 -4.204
H -1.776 -0.847 1.998
H 1.229 -0.318 2.055
H 0.419 -1.779 2.595
H -0.750 -0.548 4.364
H 0.896 0.070 4.477
H -1.259 1.743 4.105
H 0.732 3.045 4.149
H 1.546 1.967 3.020
H 0.934 3.890 1.618
H -0.687 3.918 2.314
H 0.530 1.683 0.642
H -0.949 2.563 0.261
H -2.170 1.441 1.975

Harmonic vibrations (cm^-1): 13, 18, 23, 32, 35, 41, 59, 71, 92, 104, 112, 121, 130, 144, 153, 157, 165, 187, 193, 220, 243, 283, 294, 307, 346, 370, 427, 431, 462, 533, 540, 556, 578, 592, 611, 628, 649, 668, 689, 694, 700, 712, 741, 778, 783, 797, 812, 849, 860, 864, 879, 896, 908, 914, 916, 935, 938, 964, 989, 996, 1027, 1032, 1042, 1065, 1071, 1085, 1087, 1106, 1127, 1164, 1173, 1202, 1212, 1227, 1229, 1237, 1257, 1272, 1290, 1293, 1296, 1302, 1314, 1319, 1332, 1342, 1351, 1354, 1358, 1367, 1374, 1402, 1414, 1454, 1457, 1459, 1464, 1472, 1477, 1486, 1488, 1491, 1496, 1504, 1512, 1799, 1817, 3002, 3023, 3028, 3032, 3034, 3036, 3037, 3038, 3060, 3060, 3071, 3073, 3086, 3089, 3094, 3098, 3102, 3116, 3118, 3122, 3126, 3132, 3140, 3181, 3770
Zero-point energy: 10.475 eV
Entropy at 298.15 K (vibrations below 60 cm^-1 counted as 60): 698.8 J/(mol K)
Rotational constants (GHz): 0.409, 0.164, 0.139

**C[C@]1(NO)[C@H](Cl)[C@](CO)(NN)O[C@@H](Cl)[C@@H]2CC[C@H]21, C10H19Cl2N3O3**

37
C[C@]1(NO)[C@H](Cl)[C@](CO)(NN)O[C@@H](Cl)[C@@H]2CC[C@H]21 C10H19Cl2N3O3
C 0.379 -0.084 2.901
C 0.065 0.153 1.425
N -1.070 1.084 1.279
O -2.215 0.560 1.966
C -0.346 -1.159 0.716
Cl 0.894 -2.422 1.068
C -0.601 -1.149 -0.818
C -1.726 -0.202 -1.261
O -2.913 -0.501 -0.538
N -1.063 -2.485 -1.143
N -1.229 -2.641 -2.554
O 0.618 -0.965 -1.559
C 1.197 0.271 -1.815
Cl 0.580 0.985 -3.371
C 1.067 1.289 -0.716
C 2.185 2.311 -0.433
C 1.860 2.143 1.073
C 1.260 0.763 0.714
H 0.555 0.882 3.377
H -0.464 -0.561 3.398
H 1.266 -0.698 3.036
H -0.845 1.912 1.821
H -2.764 0.273 1.221
H -1.252 -1.522 1.191
H -1.869 -0.356 -2.327
H -1.498 0.832 -1.055
H -3.053 -1.449 -0.641
H -0.388 -3.147 -0.780
H -0.326 -2.747 -3.004
H -1.767 -3.483 -2.696
H 2.240 0.051 -2.028
H 0.119 1.816 -0.784
H 3.165 1.895 -0.667
H 2.091 3.298 -0.876
H 1.096 2.857 1.380
H 2.682 2.169 1.783
H 2.068 0.027 0.718

Harmonic vibrations (cm^-1): 60, 90, 113, 128, 146, 154, 158, 171, 197, 210, 221, 233, 235, 253, 264, 270, 296, 333, 351, 357, 364, 385, 410, 415, 475, 491, 516, 541, 576, 610, 646, 656, 705, 729, 741, 791, 825, 847, 852, 874, 910, 934, 944, 963, 979, 983, 1021, 1026, 1033, 1049, 1078, 1084, 1105, 1120, 1131, 1155, 1165, 1190, 1205, 1220, 1232, 1238, 1244, 1259, 1266, 1278, 1290, 1296, 1303, 1333, 1349, 1374, 1389, 1399, 1409, 1424, 1428, 1453, 1488, 1490, 1498, 1504, 1510, 1524, 1545, 1662, 3041, 3052, 3063, 3064, 3105, 3111, 3119, 3123, 3129, 3138, 3142, 3150, 3233, 3474, 3488, 3500, 3598, 3667, 3776
Zero-point energy: 8.440 eV
Entropy at 298.15 K (vibrations below 60 cm^-1 counted as 60): 555.5 J/(mol K)
Rotational constants (GHz): 0.399, 0.367, 0.283